**Calculated conformers of CN[C@@]1(Sc2cnsc2)c2csc(NC(C)=O)c2O[C@H]1Br (gas phase, atoms numbered as in the SMILES, hydrogens last, ±0.1 kcal/mol)**

{"conformer": "1", "shape": "C1-N2-C3-S4 -82°; N2-C3-S4-C5 163°; C3-S4-C5-C6 90°; S12-C13-N14-C15 -4°; C13-N14-C15-C16 -174°", "delta_e_kcal_per_mol": 0.00}
{"conformer": "2", "shape": "C1-N2-C3-S4 56°; N2-C3-S4-C5 159°; C3-S4-C5-C6 90°; S12-C13-N14-C15 -2°; C13-N14-C15-C16 -177°", "delta_e_kcal_per_mol": 1.17}
{"conformer": "3", "shape": "C1-N2-C3-S4 52°; N2-C3-S4-C5 66°; C3-S4-C5-C6 -84°; S12-C13-N14-C15 -3°; C13-N14-C15-C16 177°", "delta_e_kcal_per_mol": 1.63}
{"conformer": "4", "shape": "C1-N2-C3-S4 -74°; N2-C3-S4-C5 -60°; C3-S4-C5-C6 71°; S12-C13-N14-C15 0°; C13-N14-C15-C16 -178°", "delta_e_kcal_per_mol": 4.93}